**Conformers, computed (gas phase, atoms numbered as in the SMILES, hydrogens last, machine-learned potential, ±0.4 kJ/mol)**

**Oc1ncccc1/C=N/[C@@H]1CC[C@@H]2CCCCC[C@@H]2C1**

conformer: shape, ΔE (kJ/mol)
- 1: H21-O1-C2-N3 -180°; C6-C7-C8-N9 179°; C8-N9-C10-C11 -121°; N9 on C10 equatorial; C14 on C13 axial; C18 on C19 equatorial; hydrogen bond O1-H···N9 1.74 Å, 0.00
- 2: H21-O1-C2-N3 -180°; C6-C7-C8-N9 180°; C8-N9-C10-C11 -127°; hydrogen bond O1-H···N9 1.74 Å, 8.00
- 3: H21-O1-C2-N3 180°; C6-C7-C8-N9 -180°; C8-N9-C10-C11 66°; N9 on C10 equatorial; C14 on C13 axial; C18 on C19 equatorial; hydrogen bond O1-H···N9 1.73 Å, 11.17
- 4: H21-O1-C2-N3 0°; C6-C7-C8-N9 -3°; C8-N9-C10-C11 -122°; N9 on C10 equatorial; C14 on C13 axial; C18 on C19 equatorial, 15.94

**Oc1ncccc1/C=N\[C@@H]1CC[C@@H]2CCCCC[C@@H]2C1**

- 1: H21-O1-C2-N3 -1°; C6-C7-C8-N9 -45°; C8-N9-C10-C11 -130°; N9 on C10 axial; C14 on C13 equatorial; C18 on C19 axial, 0.00
- 2: H21-O1-C2-N3 -1°; C6-C7-C8-N9 -117°; C8-N9-C10-C11 -126°; N9 on C10 axial; C14 on C13 equatorial; C18 on C19 axial, 3.20
- 3: H21-O1-C2-N3 1°; C6-C7-C8-N9 70°; C8-N9-C10-C11 -154°; N9 on C10 axial; C14 on C13 equatorial; C18 on C19 axial, 4.28

**CN(C)[C@@H]1CC[C@@H]2O[C@@H]3CCNCC[C@@H]3[C@@]2([Si](C)(C)C)C1**

- 1: C1-N2-C4-C5 -75°; C15-C16-Si17-C18 69°, 0.00
- 2: C1-N2-C4-C5 64°; C15-C16-Si17-C18 -53°, 0.65
- 3: C1-N2-C4-C5 50°; C15-C16-Si17-C18 -177°, 2.41
- 4: C1-N2-C4-C5 -167°; C15-C16-Si17-C18 -55°, 2.91
- 5: C1-N2-C4-C5 51°; C15-C16-Si17-C18 -178°, 6.45

**CN(C)[C@@H]1CC[C@@H]2O[C@@H]3CCNCC[C@H]3[C@]2([Si](C)(C)C)C1**

- 1: C1-N2-C4-C5 52°; C15-C16-Si17-C18 75°; N2 on C4 equatorial; O8 on C7 axial; C15 on C16 equatorial; Si17 on C16 axial, 0.00
- 2: C1-N2-C4-C5 -162°; C15-C16-Si17-C18 177°; N2 on C4 equatorial; O8 on C7 axial; C15 on C16 equatorial; Si17 on C16 axial, 0.19
- 3: C1-N2-C4-C5 -52°; C15-C16-Si17-C18 -172°; N2 on C4 equatorial; O8 on C7 axial; C15 on C16 equatorial; Si17 on C16 axial, 3.33
- 4: C1-N2-C4-C5 -179°; C15-C16-Si17-C18 -81°, 3.61